Calculated positions (Å), molecules relaxed and distorted. Atoms in the order of the SMILES, hydrogens last

O=C(O)C/C=C/C(=O)CC(F)F

Relaxed:
Positions:
O1 2.429 1.968 -0.905
C2 2.993 0.923 -0.725
O3 4.332 0.793 -0.755
C4 2.325 -0.403 -0.463
C5 0.859 -0.252 -0.228
C6 0.213 -0.827 0.790
C7 -1.236 -0.685 1.039
O8 -1.742 -1.208 2.012
C9 -2.065 0.152 0.085
C10 -3.540 -0.010 0.336
F11 -4.221 0.919 -0.388
F12 -3.945 -1.229 -0.103
H13 4.689 1.670 -0.945
H14 2.823 -0.895 0.371
H15 2.508 -1.022 -1.346
H16 0.327 0.369 -0.937
H17 0.735 -1.434 1.520
H18 -1.796 1.202 0.212
H19 -1.864 -0.115 -0.951
H20 -3.826 0.085 1.379

2.543 eV higher:
Positions:
O1 2.461 1.946 -0.791
C2 2.924 0.933 -0.830
O3 4.406 0.802 -0.771
C4 2.272 -0.368 -0.438
C5 0.770 -0.264 -0.261
C6 0.217 -0.783 0.726
C7 -1.250 -0.722 1.127
O8 -1.785 -1.238 2.095
C9 -2.095 0.174 0.069
C10 -3.570 0.011 0.399
F11 -4.199 0.969 -0.375
F12 -4.001 -1.091 -0.144
H13 4.741 1.654 -0.965
H14 2.874 -1.027 0.464
H15 2.387 -1.010 -1.377
H16 0.421 0.370 -0.972
H17 0.792 -1.392 1.421
H18 -1.707 1.192 0.182
H19 -1.853 -0.190 -0.852
H20 -4.003 0.141 1.328

CP(C)C[SiH2]c1ccc(Cl)cc1

Relaxed:
Positions:
C1 0.596 0.632 -1.721
P2 0.849 1.929 -0.446
C3 2.293 2.776 -1.205
C4 1.728 0.945 0.845
Si5 0.578 0.088 2.048
C6 -0.761 -0.863 1.164
C7 -1.985 -0.255 0.864
C8 -2.962 -0.916 0.127
C9 -2.710 -2.208 -0.316
Cl10 -3.918 -3.040 -1.234
C11 -1.511 -2.846 -0.031
C12 -0.548 -2.169 0.708
H13 -0.175 -0.068 -1.403
H14 0.264 1.104 -2.644
H15 1.519 0.081 -1.919
H16 3.093 2.073 -1.438
H17 1.980 3.275 -2.122
H18 2.673 3.534 -0.521
H19 2.329 1.647 1.431
H20 2.418 0.234 0.381
H21 1.355 -0.848 2.890
H22 -0.065 1.108 2.901
H23 -2.182 0.755 1.200
H24 -3.904 -0.441 -0.105
H25 -1.341 -3.853 -0.381
H26 0.385 -2.674 0.928

0.381 eV higher:
Positions:
C1 0.596 0.632 -1.721
P2 0.849 1.929 -0.446
C3 2.293 2.776 -1.205
C4 1.728 0.945 0.845
Si5 0.578 0.088 2.048
C6 -0.761 -0.863 1.164
C7 -1.985 -0.255 0.864
C8 -2.962 -0.916 0.127
C9 -2.710 -2.208 -0.316
Cl10 -3.918 -3.040 -1.234
C11 -1.511 -2.846 -0.031
C12 -0.548 -2.169 0.708
H13 -0.175 -0.068 -1.403
H14 0.264 1.104 -2.644
H15 1.519 0.081 -1.919
H16 3.093 2.073 -1.438
H17 1.980 3.275 -2.122
H18 2.673 3.534 -0.521
H19 2.329 1.647 1.431
H20 2.418 0.234 0.381
H21 1.355 -0.848 2.890
H22 -0.065 1.108 2.901
H23 -2.158 0.633 1.160
H24 -3.904 -0.441 -0.105
H25 -1.341 -3.853 -0.381
H26 0.385 -2.674 0.928